# Bonds broken and formed, computed (gas phase, 298.15 K, bond dissociation enthalpies in kJ/mol, ±2 kJ/mol)

[N-]=[N+]=CC(=O)CCO + chloromethane (CCl) → methanol (CO) + [N-]=[N+]=CC(=O)CCCl: ΔH 13 kJ/mol
  broken: O-C in [N-]=[N+]=CC(=O)CCO 400, C-Cl in chloromethane (CCl) 350
  formed: O-C in methanol (CO) 384, C-Cl in [N-]=[N+]=CC(=O)CCCl 353